## Conformers, calculated (isolated molecules, atoms numbered as in the SMILES, hydrogens last, from a machine-learned potential, ±0.1 kcal/mol)

### CS(=O)(=O)c1nc(O[C@H]2CCCN2)c[nH]1

conformer	shape	ΔE (kcal/mol)
1	C1-S2-C5-N6 60°; N6-C7-O8-C9 7°; C7-O8-C9-C10 176°	0.00
2	C1-S2-C5-N6 -62°; N6-C7-O8-C9 -19°; C7-O8-C9-C10 -177°	0.59
3	C1-S2-C5-N6 60°; N6-C7-O8-C9 7°; C7-O8-C9-C10 75°	1.09
4	C1-S2-C5-N6 62°; N6-C7-O8-C9 14°; C7-O8-C9-C10 74°	1.13
5	C1-S2-C5-N6 56°; N6-C7-O8-C9 174°; C7-O8-C9-C10 78°	2.52

### CS(=O)(=O)c1nc(OCc2ccc(NN)nc2)cnc1CCl

conformer	shape	ΔE (kcal/mol)
1	C1-S2-C5-N6 85°; N6-C7-O8-C9 -5°; C7-O8-C9-C10 -71°; O8-C9-C10-C11 -67°; C12-C13-N14-N15 -22°	0.00
2	C1-S2-C5-N6 -85°; N6-C7-O8-C9 -9°; C7-O8-C9-C10 -80°; O8-C9-C10-C11 -78°; C12-C13-N14-N15 -24°	2.11
3	C1-S2-C5-N6 9°; N6-C7-O8-C9 0°; C7-O8-C9-C10 -179°; O8-C9-C10-C11 71°; C12-C13-N14-N15 -167°	3.01
4	C1-S2-C5-N6 10°; N6-C7-O8-C9 1°; C7-O8-C9-C10 -177°; O8-C9-C10-C11 -73°; C12-C13-N14-N15 166°	3.05
5	C1-S2-C5-N6 -37°; N6-C7-O8-C9 0°; C7-O8-C9-C10 180°; O8-C9-C10-C11 -70°; C12-C13-N14-N15 167°	3.24

### CS(=O)(=O)c1nc(S(N)(=O)=O)oc1O

conformer	shape	ΔE (kcal/mol)
1	C1-S2-C5-N6 -68°; N6-C7-S8-N9 -12°; C7-S8-N9-H18 67°; O12-C13-O14-H20 -178°; hydrogen bond O14-H···O4 1.89 Å	0.00
2	C1-S2-C5-N6 63°; N6-C7-S8-N9 -113°; C7-S8-N9-H18 111°; O12-C13-O14-H20 180°; hydrogen bond O14-H···O3 1.88 Å	1.53

### CS(=O)(=O)c1nc(S)n[nH]1

conformer	shape	ΔE (kcal/mol)
1	C1-S2-C5-N6 57°; N6-C7-S8-H14 3°	0.00
2	C1-S2-C5-N6 2°; N6-C7-S8-H14 -179°	1.36
3	C1-S2-C5-N6 0°; N6-C7-S8-H14 0°	1.61

### CS(=O)(=O)c1nc([N+](=O)[O-])no1

conformer	shape	ΔE (kcal/mol)
1	C1-S2-C5-N6 0°; N6-C7-N8-O9 179°	0.00
2	C1-S2-C5-N6 179°; N6-C7-N8-O9 -179°	2.04

### CS(=O)(=O)c1nc2c(s1)[C@](F)([N+](=O)[O-])C[C@H](OCCO)O2

conformer	shape	ΔE (kcal/mol)
1	C1-S2-C5-N6 -57°; C8-C10-N12-O13 6°; C15-C16-O17-C18 -176°; C16-O17-C18-C19 147°; O17-C18-C19-O20 -64°; hydrogen bond O20-H···O13 2.09 Å	0.00
2	C1-S2-C5-N6 -57°; C8-C10-N12-O13 14°; C15-C16-O17-C18 173°; C16-O17-C18-C19 -87°; O17-C18-C19-O20 69°	3.82
3	C1-S2-C5-N6 -58°; C8-C10-N12-O13 -63°; C15-C16-O17-C18 173°; C16-O17-C18-C19 -172°; O17-C18-C19-O20 63°	4.26
4	C1-S2-C5-N6 -57°; C8-C10-N12-O13 -63°; C15-C16-O17-C18 172°; C16-O17-C18-C19 178°; O17-C18-C19-O20 -65°	4.58